## Calculated geometry of CC(=O)NCN(C=O)Cc1ccc([N+](=O)[O-])cc1, C11H13N3O4 (isolated molecules, Å, at the energy minimum)

Rotational constants (GHz): 0.797, 0.199, 0.170

31
CC(=O)NCN(C=O)Cc1ccc([N+](=O)[O-])cc1 C11H13N3O4
C -0.56 1.63 4.23
C -0.42 0.93 2.90
O -1.30 0.97 2.05
N 0.73 0.23 2.71
C 1.00 -0.44 1.46
N 1.60 0.42 0.46
C 2.90 0.77 0.66
O 3.58 0.37 1.58
C 0.75 1.14 -0.47
C -0.02 0.21 -1.37
C 0.63 -0.49 -2.39
C -0.06 -1.36 -3.21
C -1.43 -1.51 -3.00
N -2.18 -2.43 -3.87
O -1.56 -3.00 -4.75
O -3.37 -2.56 -3.66
C -2.11 -0.84 -2.00
C -1.39 0.02 -1.18
H -0.79 2.67 4.05
H 0.33 1.55 4.84
H -1.40 1.18 4.76
H 1.49 0.34 3.36
H 1.69 -1.26 1.66
H 0.07 -0.82 1.07
H 3.28 1.46 -0.11
H 1.40 1.78 -1.07
H 0.05 1.77 0.08
H 1.70 -0.36 -2.53
H 0.42 -1.90 -4.01
H -3.16 -1.00 -1.87
H -1.88 0.55 -0.37